**Geometry, calculated (gas phase, Å, at the energy minimum)**

19
C5H8N2O2S2
H -2.0006 0.1731 2.4131
H 1.6646 2.7232 0.5945
H 0.4172 -3.5100 -1.4892
H 1.4205 -2.6891 -0.2542
C 0.0051 1.4198 0.7831
O -0.6878 -1.1882 -2.6031
H 2.5001 1.1607 -1.2647
C 0.5031 -2.6465 -0.8335
C -2.2840 1.1859 2.1473
C 1.5959 1.0351 -0.6998
S -0.8263 2.2382 2.0759
C 0.6147 0.0911 -0.7587
S 0.5499 -1.2352 -1.8886
H -0.3704 -2.5612 -0.1931
N -0.3769 0.3268 0.1692
H -2.7923 1.1895 1.1887
H -2.9202 1.6152 2.9165
N 1.1902 1.8911 0.2929
O 1.7971 -1.2199 -2.5963

Structure: CSc1nc(S(C)(=O)=O)c[nH]1